Calculated reaction enthalpies from bond strengths (isolated molecules, 298.15 K, bond dissociation enthalpies in kJ/mol, ±2 kJ/mol)

NCNC(=O)c1cccc(Cl)c1 + chloromethane, CCl -> CCNC(=O)c1cccc(Cl)c1 + NCl
Broken: C-N in NCNC(=O)c1cccc(Cl)c1 346, C-Cl in chloromethane, CCl 350
Formed: C-C in CCNC(=O)c1cccc(Cl)c1 349, N-Cl in NCl 256
ΔH = 696 - 605 = 91 kJ/mol